## Heats of reaction (computed, isolated molecules, 298.15 K, from a machine-learned potential, ±0.02 eV)

reaction	type	ΔH (eV)	Gibbs energy of reaction (eV)
BrCNCBr + hydrogen chloride (Cl) -> ClCNCBr + hydrogen bromide (Br)	exchange of bromine for chlorine	0.083	0.080
BrCNCBr + ammonia (N) -> NCNCBr + hydrogen bromide (Br)	exchange of bromine for amino	0.058	0.080
BrCNCBr + chlorine (ClCl) -> ClC(Br)NCBr + hydrogen chloride (Cl)	chlorination of a saturated carbon	-1.125	-1.091
COCCCl + chlorine (ClCl) -> COCC(Cl)Cl + hydrogen chloride (Cl)	chlorination of a saturated carbon	-1.141	-1.116
COCCCl + water (O) -> COCCO + hydrogen chloride (Cl)	exchange of chlorine for hydroxyl	0.184	0.221
COCCCl + chlorine (ClCl) -> COC(Cl)CCl + hydrogen chloride (Cl)	chlorination of a saturated carbon	-1.457	-1.422
COCCCl -> methyl vinyl ether (C=COC) + hydrogen chloride (Cl)	loss of hydrogen chloride	0.424	0.003
COCCCl + methane (C) -> chloroethane (CCCl) + dimethyl ether (COC)	exchange of groups with methane	0.194	0.140
COCCCl + methane (C) -> CCOC + chloromethane (CCl)	exchange of groups with methane	0.146	0.101
CC(=O)CNC(=O)CF + water (O) -> CC(=O)CN + O=C(O)CF	hydrolysis of the C(=O)-N bond	0.460	0.384
CC(=O)CNC(=O)CF + methanol (CO) -> COC(C)(O)CNC(=O)CF	addition of methanol to the carbonyl group	-0.463	0.179
CC(=O)CNC(=O)CF + methylamine (CN) -> CN=C(C)CNC(=O)CF + water (O)	imine formation with methylamine	-0.077	-0.020
CC(=O)CNC(=O)CF + chlorine (ClCl) -> CC(=O)C(Cl)NC(=O)CF + hydrogen chloride (Cl)	chlorination of a saturated carbon	-1.214	-1.179
CC(=O)CNC(=O)CF + chlorine (ClCl) -> O=C(CCl)CNC(=O)CF + hydrogen chloride (Cl)	chlorination of a saturated carbon	-1.035	-0.994
CC(=O)CNC(=O)CF + methane (C) -> CC(=O)CNC(C)=O + fluoromethane (CF)	exchange of groups with methane	0.167	0.087
CC(=O)CNC(=O)CF + hydrogen cyanide (C#N) -> CC(O)(C#N)CNC(=O)CF	addition of hydrogen cyanide to the carbonyl group	-0.540	0.025
CC(=O)CNC(=O)CF + hydroxylamine (NO) -> CC(CNC(=O)CF)=NO + water (O)	oxime formation	-0.444	-0.365
BrC=CBr + water (O) -> OC(Br)CBr	addition of water to the C=C bond	-0.708	-0.232
BrC=CBr + 1,3-butadiene (C=CC=C) -> BrC1CC=CCC1Br	Diels-Alder reaction with 1,3-butadiene	-2.030	-1.384
BrC=CBr + hydrogen bromide (Br) -> BrCC(Br)Br	addition of hydrogen bromide to the C=C bond	-0.701	-0.260
BrC=CBr + hydrogen chloride (Cl) -> ClC(Br)CBr	addition of hydrogen chloride to the C=C bond	-0.634	-0.194
BrC=CBr + bromine (BrBr) -> BrC(Br)C(Br)Br	addition of bromine to the C=C bond	-0.922	-0.427
BrC=CBr + hydrogen chloride (Cl) -> ClC=CBr + hydrogen bromide (Br)	exchange of bromine for chlorine	0.053	0.034
BrC=CBr + hydrogen ([H][H]) -> BrCCBr	hydrogenation of the C=C bond	-1.480	-1.113
O=[N+]([O-])CC(O)O + methane (C) -> CC[N+](=O)[O-] + OCO	exchange of groups with methane	0.289	0.185
O=[N+]([O-])CC(O)O + 3 hydrogen ([H][H]) -> NCC(O)O + 2 water (O)	reduction of the nitro group with hydrogen	-4.637	-4.489
O=[N+]([O-])CC(O)O + chlorine (ClCl) -> O=[N+]([O-])C(Cl)C(O)O + hydrogen chloride (Cl)	chlorination of a saturated carbon	-1.002	-0.979
O=[N+]([O-])CC(O)O -> O=C(O)C[N+](=O)[O-] + hydrogen ([H][H])	loss of hydrogen from the alcohol	0.344	-0.061
O=[N+]([O-])CC(O)O + chlorine (ClCl) -> O=[N+]([O-])CC(O)(O)Cl + hydrogen chloride (Cl)	chlorination of a saturated carbon	-1.399	-1.368
O=[N+]([O-])CC(O)O -> O=[N+]([O-])C=CO + water (O)	loss of water	0.422	-0.044
O=[N+]([O-])CC(O)O + methane (C) -> CC(O)O + nitromethane (C[N+](=O)[O-])	exchange of groups with methane	0.130	-0.002
CO[SiH2]C[SiH3] + chlorine (ClCl) -> [SiH3]C[SiH2]OCCl + hydrogen chloride (Cl)	chlorination of a saturated carbon	-1.380	-1.324
CO[SiH2]C[SiH3] + chlorine (ClCl) -> CO[SiH2]C([SiH3])Cl + hydrogen chloride (Cl)	chlorination of a saturated carbon	-1.025	-0.981
O=CCCC(=O)Cl + chlorine (ClCl) -> O=CCC(Cl)C(=O)Cl + hydrogen chloride (Cl)	chlorination of a saturated carbon	-1.044	-1.013
O=CCCC(=O)Cl + hydrogen ([H][H]) -> O=C(Cl)CCCO	hydrogenation of the C=O bond	-0.746	-0.379
O=CCCC(=O)Cl + water (O) -> O=C(Cl)CCC(O)O	hydration of the carbonyl group	-0.328	0.192
O=CCCC(=O)Cl + methane (C) -> formaldehyde (C=O) + CCCC(=O)Cl	exchange of groups with methane	0.461	0.393
O=CCCC(=O)Cl + methane (C) -> acetyl chloride (CC(=O)Cl) + propanal (CCC=O)	exchange of groups with methane	0.111	0.006
O=CCCC(=O)Cl + chlorine (ClCl) -> O=CC(Cl)CC(=O)Cl + hydrogen chloride (Cl)	chlorination of a saturated carbon	-1.129	-1.106
O=CCCC(=O)Cl + hydroxylamine (NO) -> O=C(Cl)CCC=NO + water (O)	oxime formation	-0.534	-0.464
O=CCCC(=O)Cl + water (O) -> O=CCCC(=O)O + hydrogen chloride (Cl)	hydrolysis of the acyl chloride	-0.423	-0.390
CC(C)(C)C1COCS1 + chlorine (ClCl) -> CC(C)(C)C1(Cl)COCS1 + hydrogen chloride (Cl)	chlorination of a saturated carbon	-1.190	-1.162
CC(C)(C)C1COCS1 + methane (C) -> isobutane (CC(C)C) + CC1COCS1	exchange of groups with methane	0.195	0.099
CC(C)(C)C1COCS1 + hydrogen peroxide (OO) -> CC(C)(C)C1COCS1=O + water (O)	oxidation of the sulfur atom with hydrogen peroxide	-2.141	-2.084
CC(C)(C)C1COCS1 + methane (C) -> ethane (CC) + CC(C)C1COCS1	exchange of groups with methane	0.200	0.130
CC(C)(C)C1COCS1 + chlorine (ClCl) -> CC(C)(C)C1COC(Cl)S1 + hydrogen chloride (Cl)	chlorination of a saturated carbon	-1.419	-1.389